**Geometry and vibrations (calculated, gas phase, Å, at the energy minimum)**

C#CC/C(O)=C/C(=O)CP(C)C, C9H13O2P:

Frequencies (harmonic, cm-1): 18, 46, 56, 91, 114, 172, 180, 183, 215, 233, 251, 261, 307, 318, 347, 398, 465, 540, 564, 606, 649, 666, 679, 709, 728, 779, 788, 820, 840, 913, 925, 945, 953, 964, 969, 975, 1002, 1117, 1193, 1205, 1235, 1271, 1322, 1332, 1337, 1410, 1450, 1460, 1463, 1464, 1475, 1479, 1479, 1643, 1688, 2186, 3030, 3035, 3048, 3062, 3086, 3120, 3122, 3124, 3124, 3131, 3136, 3234, 3462
Zero-point energy: 5.430 eV
Entropy at 298.15 K (vibrations below 60 cm^-1 counted as 60): 496.0 J/(mol K)
Rotational constants (GHz): 1.264, 0.460, 0.380

25
C9H13O2P
C 0.4823 -1.2120 -0.0077
O -0.2546 -2.2107 -0.0767
H -0.3289 -2.4659 3.2159
H -0.5842 0.3750 -4.0010
H -0.8503 0.9043 1.2931
H 2.3101 -0.4623 0.8251
C 0.1649 2.0081 -2.9135
C 0.3852 -0.1337 -0.9678
C 0.8949 2.9618 -2.8257
H 1.0343 0.7233 -0.8952
C 1.4650 -1.0885 1.1105
H 1.5338 3.8068 -2.7560
O -1.3550 -1.2159 -2.1355
C -0.1077 1.1251 2.0595
H -1.2436 -1.0747 3.7992
C -0.7181 0.8541 -3.0293
H -0.6046 1.5964 2.9072
H 0.6133 1.8375 1.6593
H -1.3263 -1.5411 2.0838
C -0.5237 -0.1965 -1.9746
H 1.8305 -2.0802 1.3757
H -1.7612 1.1736 -2.9881
C -0.6768 -1.4675 2.9551
H -1.1427 -1.8492 -1.3963
P 0.7633 -0.3678 2.6828

NS(=O)(=O)c1nc([C@H](Cl)CO/C=N/O)cs1, C6H8ClN3O4S2:

Frequencies (harmonic, cm-1): 31, 51, 60, 83, 101, 122, 134, 161, 179, 186, 247, 272, 277, 299, 339, 364, 366, 426, 445, 455, 506, 526, 538, 574, 582, 631, 666, 671, 700, 748, 776, 802, 874, 902, 920, 949, 971, 1018, 1043, 1080, 1097, 1104, 1172, 1211, 1232, 1237, 1282, 1314, 1318, 1367, 1408, 1422, 1466, 1471, 1495, 1560, 1598, 1706, 3075, 3097, 3142, 3188, 3264, 3531, 3647, 3746
Zero-point energy: 4.415 eV
Entropy at 298.15 K (vibrations below 60 cm^-1 counted as 60): 536.5 J/(mol K)
Rotational constants (GHz): 0.673, 0.279, 0.243

24
C6H8ClN3O4S2
S -0.0889 -1.3500 2.1603
C 2.1636 1.3245 -0.0649
N 0.9527 1.6652 0.0962
H 0.7410 0.8026 -2.0301
H 2.9762 1.6194 0.5867
O 2.5683 0.5409 -1.0868
H -0.1414 2.4726 1.3635
C 1.0433 -1.2845 -1.6691
C -1.1541 -0.6025 1.0455
C 1.5766 0.1041 -2.0103
H 2.0663 0.0679 -2.9800
O 0.8146 2.4827 1.2274
H 1.8476 -2.2989 0.9929
H 0.3113 -1.5548 -2.4283
H -3.3011 0.6469 -0.4642
O -2.0392 1.7410 1.5805
S -2.5079 0.3932 1.5868
N -0.8079 -0.6594 -0.2054
Cl 2.3550 -2.4877 -1.7730
H -4.0440 -0.6306 0.3569
C 0.3947 -1.3069 -0.3218
O -3.0268 -0.2096 2.7641
C 0.9257 -1.7623 0.8504
N -3.6256 0.2863 0.4226

CC[Si@](C)(CC#CC[C@H](NN)NC(C)=O)c1nnsn1, C11H20N6OSSi:

Frequencies (harmonic, cm-1): 17, 37, 40, 48, 59, 67, 70, 76, 89, 92, 106, 122, 134, 140, 154, 176, 183, 189, 225, 242, 247, 268, 281, 288, 299, 353, 361, 384, 390, 418, 468, 521, 548, 554, 618, 623, 643, 653, 664, 667, 692, 713, 743, 764, 775, 796, 820, 834, 852, 864, 881, 938, 975, 986, 993, 1000, 1015, 1032, 1045, 1064, 1119, 1138, 1150, 1158, 1167, 1189, 1206, 1251, 1259, 1268, 1279, 1281, 1292, 1309, 1342, 1376, 1397, 1401, 1410, 1418, 1442, 1453, 1464, 1467, 1473, 1477, 1493, 1514, 1518, 1520, 1550, 1669, 1734, 2303, 3019, 3027, 3030, 3036, 3037, 3057, 3062, 3070, 3085, 3105, 3114, 3115, 3119, 3123, 3136, 3166, 3458, 3476, 3582, 3589
Zero-point energy: 8.691 eV
Entropy at 298.15 K (vibrations below 60 cm^-1 counted as 60): 696.0 J/(mol K)
Rotational constants (GHz): 0.413, 0.219, 0.200

40
C11H20N6OSSi
H 3.8575 0.1684 0.8722
C -4.0866 -0.6863 1.5499
Si 1.8356 -1.5448 -0.6993
H -1.3179 1.9987 1.6272
H 3.2376 -3.4845 -1.3208
N -0.8648 -1.1033 2.2313
C -2.0319 1.9328 -0.2300
H -0.8299 4.0629 1.1547
C 0.5122 -1.6845 -2.0292
N -0.4027 -1.4984 1.0856
O -3.6284 1.6265 1.9818
C 3.0259 -0.1725 -1.1072
H -2.3906 -0.1295 -0.2913
H 3.4099 -3.1023 0.3928
H -2.7312 2.7693 -0.1371
N -2.7429 0.7276 0.1069
H -3.5661 -1.4983 1.0477
N 1.4471 -0.4044 1.8774
C -0.7980 0.6282 -1.9247
H 1.9767 -3.9570 -0.1777
H 0.9801 -1.8736 -2.9979
H 2.4552 0.7584 -1.1529
H -5.1228 -0.6656 1.2145
H -0.8918 2.7316 -1.8341
H 4.8030 -0.9454 -0.1094
H -0.1443 -2.5293 -1.8113
C 0.9017 -1.1001 0.8864
H 0.6103 3.3546 0.8324
H 3.3928 -0.3522 -2.1229
N -0.9125 2.0894 0.7006
C -3.4649 0.6537 1.2597
H 4.8648 0.7798 -0.4387
C -0.2469 -0.4405 -2.0437
H -2.3855 1.9434 -2.3446
C 2.6943 -3.1747 -0.4267
H -4.0723 -0.8522 2.6222
S 0.3109 -0.2591 3.0187
C 4.2054 -0.0340 -0.1393
C -1.5316 1.8660 -1.6709
N -0.3573 3.4014 0.5476

CC[Si@](C)(CC#CC[C@@H](NN)NC(C)=O)c1nnsn1, C11H20N6OSSi:

Frequencies (harmonic, cm-1): 12, 24, 35, 42, 46, 60, 66, 71, 81, 92, 102, 126, 134, 144, 161, 169, 170, 201, 228, 237, 242, 254, 282, 305, 314, 341, 357, 385, 392, 430, 459, 491, 516, 553, 576, 620, 627, 645, 654, 667, 695, 710, 745, 773, 797, 813, 822, 830, 837, 864, 907, 967, 976, 986, 993, 998, 1043, 1051, 1060, 1067, 1092, 1146, 1149, 1164, 1171, 1204, 1212, 1237, 1246, 1267, 1278, 1281, 1295, 1318, 1346, 1381, 1391, 1398, 1410, 1417, 1444, 1452, 1462, 1466, 1475, 1479, 1494, 1507, 1510, 1518, 1542, 1681, 1739, 2301, 2975, 3023, 3029, 3033, 3035, 3056, 3058, 3071, 3077, 3107, 3112, 3116, 3117, 3124, 3136, 3156, 3452, 3467, 3579, 3630
Zero-point energy: 8.683 eV
Entropy at 298.15 K (vibrations below 60 cm^-1 counted as 60): 701.7 J/(mol K)
Rotational constants (GHz): 0.444, 0.160, 0.146

40
C11H20N6OSSi
O -2.1549 -4.2150 -0.6148
H -2.3298 1.0156 -2.3098
N -0.3500 1.4959 3.2393
H 2.4748 3.6588 2.9913
Si 2.0157 1.6222 1.6719
H 3.8896 2.6057 2.9372
H 0.7239 -2.2248 -1.9694
C 0.1541 1.5536 2.0107
C 1.1001 -1.5431 -0.0171
N -1.9342 -2.4581 -2.0182
C 0.2674 -2.2631 -0.9795
N -2.3663 0.2568 -1.6449
H 2.1419 4.4561 0.5105
C -3.5003 -4.2209 -2.5938
H -4.4864 -4.1104 -2.1455
H 0.1704 -3.3065 -0.6834
H -3.4953 -3.7327 -3.5656
H 2.4703 -0.5586 2.7384
N -0.7663 1.4853 0.9900
H 1.8129 1.6626 -0.7505
H -3.3042 -5.2823 -2.7151
N -1.0600 -0.3319 -1.6164
C -1.1415 -1.6813 -1.0893
H -0.4600 0.2000 -0.9920
H 3.3378 2.3410 -0.2340
C 2.8025 2.6197 3.0272
C 2.2637 2.3443 -0.0250
H -2.5948 0.6546 -0.7378
C 2.5809 -0.1712 1.7229
H 1.8841 4.1375 -1.1987
H -2.3974 -1.9159 -2.7277
H -1.6210 -1.7230 -0.1017
H 2.5343 2.2178 4.0042
N -1.9825 1.3692 1.4325
H 0.6172 3.7643 -0.0383
C 1.6955 3.7560 -0.1963
H 3.6435 -0.2232 1.4727
S -1.9517 1.3487 3.0797
C 1.7935 -0.9590 0.7820
C -2.4775 -3.6449 -1.6457

O=CCOc1cccc(-c2ccccc2)c1, C14H12O2:

Frequencies (harmonic, cm-1): 36, 44, 62, 87, 99, 136, 210, 234, 287, 310, 331, 388, 411, 413, 468, 513, 539, 604, 619, 625, 637, 709, 711, 719, 755, 772, 807, 860, 878, 886, 906, 938, 991, 991, 1007, 1012, 1018, 1045, 1056, 1071, 1098, 1102, 1111, 1124, 1173, 1181, 1202, 1237, 1282, 1294, 1313, 1331, 1350, 1357, 1368, 1408, 1456, 1482, 1491, 1520, 1544, 1622, 1642, 1646, 1654, 1788, 2944, 3052, 3111, 3178, 3181, 3187, 3191, 3199, 3202, 3208, 3209, 3213
Zero-point energy: 6.065 eV
Entropy at 298.15 K (vibrations below 60 cm^-1 counted as 60): 486.3 J/(mol K)
Rotational constants (GHz): 0.804, 0.351, 0.254

28
C14H12O2
C -1.7808 -0.2709 1.4702
H -2.0897 -0.2790 3.5852
O -3.4811 1.0570 -1.9268
O -3.1336 -0.3747 1.2921
H 0.3341 -0.0942 4.0972
C 3.6369 -0.6238 -1.3437
H -4.6619 -0.6281 0.0236
C 0.0002 -0.1322 3.0699
H -3.2997 1.7919 -0.0530
H -3.1174 -1.1922 -0.6281
C 0.9327 -0.0709 2.0368
C 1.1971 0.6842 -1.5586
H 1.9845 0.0334 2.2615
H 2.9401 -1.2824 0.5737
C 2.7153 -0.6958 -0.3067
C 0.5092 -0.1114 0.7115
C -3.4358 0.9298 -0.7298
C -1.3528 -0.2305 2.7970
C 2.1197 0.7581 -2.5951
H 0.2569 1.2133 -1.6407
H 4.0605 0.1635 -3.2971
C 1.4841 -0.0410 -0.3989
C -0.8605 -0.2149 0.4305
H -1.1709 -0.2753 -0.6020
C -3.5963 -0.4086 -0.0385
H 1.8852 1.3326 -3.4802
C 3.3431 0.1053 -2.4911
H 4.5809 -1.1434 -1.2589